## Heats of reaction (calculated, gas phase, 298.15 K, ±1.8 to 5 kJ/mol)

reaction                                                                            type                                                 reaction enthalpy (kJ/mol)  Gibbs energy of reaction (kJ/mol)
CCCOC(=O)C(O)Cc1ccccc1 + C -> CC(O)Cc1ccccc1 + CCCOC=O                              exchange of groups with methane                      37.9                        24.4
CC(C)(C)C1CCCS1 + OO -> CC(C)(C)C1CCCS1=O + O                                       oxidation of the sulfur atom with hydrogen peroxide  -214.3                      -207.8
COCCC(O)Cc1ccccc1 + C -> CCC(O)Cc1ccccc1 + COC                                      exchange of groups with methane                      24.3                        13.3
[C-]#[N+]CCC#C + ClCl -> [C-]#[N+]CC(Cl)C#C + Cl                                    chlorination of a saturated carbon                   -102.1                      -100.2
CC(C)CF + C -> CCC + CCF                                                            exchange of groups with methane                      16.4                        9.2
CCOC1CCCC(C(C)c2cnnc3ncccc23)C1 + ClCl -> CCOC1CCC(Cl)C(C(C)c2cnnc3ncccc23)C1 + Cl  chlorination of a saturated carbon                   -127.7                      -123.7
Cc1c[nH]c(CN)n1 + ClCl -> Cc1c[nH]c(C(N)Cl)n1 + Cl                                  chlorination of a saturated carbon                   -136.0                      -133.8
CC(=O)NCC=[N+]=[N-] + ClCl -> [N-]=[N+]=CCNC(=O)CCl + Cl                            chlorination of a saturated carbon                   -112.4                      -107.3
COC(O)CCN -> COC(=O)CCN + [H][H]                                                    loss of hydrogen from the alcohol                    8.4                         -30.5
CC(=O)CNC(C(=O)O)C(C)(C)C + ClCl -> CC(=O)C(Cl)NC(C(=O)O)C(C)(C)C + Cl              chlorination of a saturated carbon                   -133.0                      -131.8
CS(=O)c1ccc(CCO)[nH]1 + ClCl -> CS(=O)c1[nH]c(CCO)cc1Cl + Cl                        chlorination of the aromatic ring                    -115.6                      -113.2
NCC(N)C(=O)NCCc1ccccc1 + C -> CCN + NCC(=O)NCCc1ccccc1                              exchange of groups with methane                      31.7                        20.6